**Conformers, computed (gas phase, atoms numbered as in the SMILES, hydrogens last, ±0.4 kJ/mol)**

**CC(C)N1C[C@H](C)CC1=O**

{"conformer": "1", "shape": "C1-C2-N4-C5 64°", "delta_e_kj_per_mol": 0.0}
{"conformer": "2", "shape": "C1-C2-N4-C5 72°", "delta_e_kj_per_mol": 0.2}
{"conformer": "3", "shape": "C1-C2-N4-C5 -138°", "delta_e_kj_per_mol": 5.5}
{"conformer": "4", "shape": "C1-C2-N4-C5 -102°", "delta_e_kj_per_mol": 5.8}

**CP(C)c1cccnc1C=O**

{"conformer": "1", "shape": "C1-P2-C4-C5 -106°; N8-C9-C10-O11 173°", "delta_e_kj_per_mol": 0.0}
{"conformer": "2", "shape": "C1-P2-C4-C5 -127°; N8-C9-C10-O11 -179°", "delta_e_kj_per_mol": 14.0}
{"conformer": "3", "shape": "C1-P2-C4-C5 -50°; N8-C9-C10-O11 180°", "delta_e_kj_per_mol": 21.4}

**O=C(Cc1nnsn1)c1n[nH]c(C(=O)c2ccccc2)n1**

{"conformer": "1", "shape": "O1-C2-C3-C4 130°; C2-C3-C4-N5 134°; O1-C2-C9-N10 0°; N11-C12-C13-O14 4°; C12-C13-C15-C16 -5°", "delta_e_kj_per_mol": 0.0}
{"conformer": "2", "shape": "O1-C2-C3-C4 -1°; C2-C3-C4-N5 89°; O1-C2-C9-N10 178°; N11-C12-C13-O14 0°; C12-C13-C15-C16 0°", "delta_e_kj_per_mol": 3.2}
{"conformer": "3", "shape": "O1-C2-C3-C4 -130°; C2-C3-C4-N5 40°; O1-C2-C9-N10 6°; N11-C12-C13-O14 -2°; C12-C13-C15-C16 -177°", "delta_e_kj_per_mol": 3.4}
{"conformer": "4", "shape": "O1-C2-C3-C4 -5°; C2-C3-C4-N5 -84°; O1-C2-C9-N10 1°; N11-C12-C13-O14 1°; C12-C13-C15-C16 4°", "delta_e_kj_per_mol": 6.1}